Reaction enthalpies from bond strengths (computed, gas phase, 298.15 K, bond dissociation enthalpies in kcal/mol, ±0.5 kcal/mol)

C=Cc1cc(F)on1 + CCl → CF + C=Cc1cc(Cl)on1: ΔH 3.1 kcal/mol
  broken: F-C in C=Cc1cc(F)on1 129.3, C-Cl in CCl 83.6
  formed: F-C in CF 110.3, C-Cl in C=Cc1cc(Cl)on1 99.5

CC(C)c1cc(N)no1 + Br → NBr + CC(C)c1ccno1: ΔH 28.1 kcal/mol
  broken: N-C in CC(C)c1cc(N)no1 109.5, Br-H in Br 87.2
  formed: N-Br in NBr 52.1, C-H in CC(C)c1ccno1 116.5

CC(C)c1cc(O)on1 + Br → CC(C)Br + Oc1ccno1: ΔH 7.0 kcal/mol
  broken: C-C in CC(C)c1cc(O)on1 107.1, Br-H in Br 87.2
  formed: C-Br in CC(C)Br 71.2, C-H in Oc1ccno1 116.1

CC(C)c1cc(S)on1 + Br → CC(C)c1cc(Br)on1 + S: ΔH 4.8 kcal/mol
  broken: C-S in CC(C)c1cc(S)on1 92.7, Br-H in Br 87.2
  formed: C-Br in CC(C)c1cc(Br)on1 84.2, S-H in S 90.9